Calculated electron affinities of radicals (isolated molecules, 298.15 K, machine-learned potential, ±0.6 kcal/mol)

radical: anion | electron affinity (kcal/mol)
[C]#CC1CC(S(C)(=O)=O)CCC1CN: [C-]#CC1CC(S(C)(=O)=O)CCC1CN | 79.5
C#CC1C[C](S(C)(=O)=O)CCC1CN: C#CC1C[C-](S(C)(=O)=O)CCC1CN | 46.6
C#CC1CC(S([CH2])(=O)=O)CCC1CN: C#CC1CC(S([CH2-])(=O)=O)CCC1CN | 54.7
C#CC1CC(S(C)(=O)=O)CCC1C[NH]: C#CC1CC(S(C)(=O)=O)CCC1C[NH-] | 28.3